Bond lengths and angles (calculated, isolated molecules, atoms numbered as in the SMILES, hydrogens last)

O=C(N[C@@H]1CC[C@@H]2CCCC[C@H]2C1)c1n[nH]cc1[N+](=O)[O-]:

bond: length (Å)
- O1=C2: 1.217
- C2-N3: 1.345
- N3-C4: 1.452
- C4-C5: 1.522
- C5-C6: 1.533
- C6-C7: 1.539
- C7-C8: 1.526
- C8-C9: 1.523
- C9-C10: 1.524
- C10-C11: 1.523
- C11-C12: 1.527
- C12-C13: 1.537
- C2-C14: 1.513
- C14:N15: 1.329
- N15:N16: 1.340
- N16:C17: 1.336
- C17:C18: 1.379
- C18-N19: 1.436
- N19=O20: 1.222
- N19-O21: 1.228
- C13-C4: 1.529
- C18:C14: 1.428
- C12-C7: 1.530
- N3-H22: 1.008
- C4-H23: 1.091
- C5-H24: 1.089
- C5-H25: 1.094
- C6-H26: 1.091
- C6-H27: 1.092
- C7-H28: 1.098
- C8-H29: 1.093
- C8-H30: 1.096
- C9-H31: 1.091
- C9-H32: 1.094
- C10-H33: 1.091
- C10-H34: 1.094
- C11-H35: 1.093
- C11-H36: 1.096
- C12-H37: 1.097
- C13-H38: 1.092
- C13-H39: 1.094
- N16-H40: 1.004
- C17-H41: 1.074

angle: value (degrees)
- O1-C2-N3: 124.1
- O1-C2-C14: 119.4
- N3-C2-C14: 116.5
- C2-N3-C4: 120.9
- N3-C4-C5: 112.5
- N3-C4-C13: 109.3
- C5-C4-C13: 110.3
- C4-C5-C6: 109.7
- C5-C6-C7: 113.2
- C6-C7-C8: 110.6
- C6-C7-C12: 110.9
- C8-C7-C12: 111.3
- C7-C8-C9: 112.5
- C8-C9-C10: 110.3

O=C(N[C@@H]1CC[C@H]2CCCC[C@H]2C1)c1n[nH]cc1[N+](=O)[O-]:

bond: length (Å)
- O1=C2: 1.217
- C2-N3: 1.351
- N3-C4: 1.453
- C4-C5: 1.520
- C5-C6: 1.525
- C6-C7: 1.529
- C7-C8: 1.530
- C8-C9: 1.526
- C9-C10: 1.525
- C10-C11: 1.525
- C11-C12: 1.530
- C12-C13: 1.528
- C2-C14: 1.494
- C14:N15: 1.329
- N15:N16: 1.344
- N16:C17: 1.344
- C17:C18: 1.374
- C18-N19: 1.438
- N19=O20: 1.217
- N19-O21: 1.228
- C13-C4: 1.527
- C18:C14: 1.410
- C12-C7: 1.537
- N3-H22: 1.007
- C4-H23: 1.091
- C5-H24: 1.091
- C5-H25: 1.096
- C6-H26: 1.092
- C6-H27: 1.092
- C7-H28: 1.097
- C8-H29: 1.094
- C8-H30: 1.093
- C9-H31: 1.091
- C9-H32: 1.093
- C10-H33: 1.095
- C10-H34: 1.091
- C11-H35: 1.092
- C11-H36: 1.093
- C12-H37: 1.096
- C13-H38: 1.095
- C13-H39: 1.092
- N16-H40: 1.003
- C17-H41: 1.074

angle: value (degrees)
- O1-C2-N3: 124.8
- O1-C2-C14: 121.2
- N3-C2-C14: 113.9
- C2-N3-C4: 121.2
- N3-C4-C5: 109.8
- N3-C4-C13: 111.3
- C5-C4-C13: 110.8
- C4-C5-C6: 110.6
- C5-C6-C7: 111.7
- C6-C7-C8: 112.4
- C6-C7-C12: 111.4
- C8-C7-C12: 110.7
- C7-C8-C9: 112.7
- C8-C9-C10: 110.8

CC(C)[C@@H]1[C@H]2[C@H](OC(F)(F)F)[C@@H]12:

bond: length (Å)
- C1-C2: 1.524
- C2-C3: 1.524
- C2-C4: 1.510
- C4-C5: 1.491
- C5-C6: 1.486
- C6-O7: 1.418
- O7-C8: 1.341
- C8-F9: 1.338
- C8-F10: 1.336
- C8-F11: 1.321
- C6-C12: 1.477
- C12-C4: 1.493
- C12-C5: 1.504
- C1-H13: 1.090
- C1-H14: 1.089
- C1-H15: 1.091
- C2-H16: 1.095
- C3-H17: 1.089
- C3-H18: 1.091
- C3-H19: 1.090
- C4-H20: 1.091
- C5-H21: 1.075
- C6-H22: 1.086
- C12-H23: 1.075

angle: value (degrees)
- C1-C2-C3: 110.8
- C1-C2-C4: 110.6
- C3-C2-C4: 110.5
- C2-C4-C5: 118.6
- C2-C4-C12: 118.3
- C5-C4-C12: 60.5
- C4-C5-C6: 98.0
- C4-C5-C12: 59.8
- C6-C5-C12: 59.2
- C5-C6-O7: 116.2
- C5-C6-C12: 61.0
- O7-C6-C12: 112.9
- C6-O7-C8: 114.9
- O7-C8-F9: 112.5